Computed geometry and vibrations (gas phase, Å, at the energy minimum):

**CSc1cscc1Cc1ccccc1, C12H12S2**

26
CSc1cscc1Cc1ccccc1 C12H12S2
C 1.98 1.36 -0.50
S 1.79 1.37 1.29
C 1.56 -0.35 1.60
C 2.60 -1.21 1.85
S 2.07 -2.80 2.16
C 0.43 -2.33 1.98
C 0.29 -1.01 1.69
C -1.03 -0.32 1.47
C -1.25 0.08 0.03
C -1.08 -0.85 -1.00
C -1.27 -0.49 -2.33
C -1.63 0.81 -2.65
C -1.80 1.75 -1.63
C -1.61 1.38 -0.31
H 1.09 0.97 -0.99
H 2.86 0.79 -0.79
H 2.12 2.40 -0.80
H 3.65 -0.96 1.86
H -0.36 -3.06 2.11
H -1.83 -0.98 1.79
H -1.08 0.58 2.09
H -0.78 -1.87 -0.75
H -1.14 -1.22 -3.11
H -1.78 1.10 -3.68
H -2.08 2.77 -1.87
H -1.73 2.11 0.48

Vibrational wavenumbers, cm⁻¹: 42, 47, 59, 102, 135, 148, 177, 216, 245, 286, 329, 360, 410, 446, 472, 486, 565, 606, 630, 688, 709, 718, 726, 738, 783, 811, 837, 861, 872, 876, 918, 951, 978, 988, 995, 1005, 1019, 1045, 1051, 1100, 1168, 1173, 1186, 1199, 1216, 1225, 1310, 1343, 1351, 1368, 1400, 1449, 1469, 1473, 1486, 1490, 1532, 1564, 1632, 1652, 3042, 3049, 3091, 3144, 3152, 3171, 3176, 3186, 3195, 3207, 3237, 3249
Zero-point energy: 128.7 kcal/mol
Entropy at 298.15 K (vibrations below 60 cm^-1 counted as 60): 481.7 J/(mol K)
Rotational constants (GHz): 0.948, 0.391, 0.330

**N=C[C@@H]1CO1, C3H5NO**

10
N=C[C@@H]1CO1 C3H5NO
N -2.10 -0.28 0.31
C -0.90 0.08 0.53
C 0.07 0.16 -0.59
C 1.47 -0.18 -0.35
O 1.07 1.18 -0.45
H -2.62 -0.30 1.18
H -0.50 0.35 1.51
H -0.35 0.05 -1.58
H 1.79 -0.50 0.63
H 2.07 -0.55 -1.18

Vibrational wavenumbers, cm⁻¹: 124, 300, 355, 498, 785, 857, 867, 956, 1085, 1104, 1112, 1160, 1175, 1261, 1269, 1373, 1436, 1528, 1702, 3060, 3113, 3175, 3211, 3480
Zero-point energy: 50.0 kcal/mol
Entropy at 298.15 K (vibrations below 60 cm^-1 counted as 60): 297.1 J/(mol K)
Rotational constants (GHz): 18.221, 3.242, 3.123